Calculated conformers (isolated molecules, atoms numbered as in the SMILES, hydrogens last, from a machine-learned potential, ±0.1 kcal/mol):

Cc1nnsc1/C(=N\O)OC(F)(F)F

| conformer | shape | relative energy (kcal/mol) |
| --- | --- | --- |
| 1 | S5-C6-C7-N8 1°; C7-N8-O9-H18 -179°; C6-C7-O10-C11 -174°; C7-O10-C11-F12 177° | 0.00 |
| 2 | S5-C6-C7-N8 2°; C7-N8-O9-H18 -180°; C6-C7-O10-C11 109°; C7-O10-C11-F12 -47° | 0.66 |
| 3 | S5-C6-C7-N8 130°; C7-N8-O9-H18 -176°; C6-C7-O10-C11 172°; C7-O10-C11-F12 64° | 1.82 |
| 4 | S5-C6-C7-N8 125°; C7-N8-O9-H18 -177°; C6-C7-O10-C11 -68°; C7-O10-C11-F12 75° | 2.69 |

Cc1nnsc1C(=O)NCCCc1ncccn1

| conformer | shape | relative energy (kcal/mol) |
| --- | --- | --- |
| 1 | S5-C6-C7-O8 152°; C6-C7-N9-C10 -166°; C7-N9-C10-C11 72°; N9-C10-C11-C12 61°; C10-C11-C12-C13 -73° | 0.00 |
| 2 | S5-C6-C7-O8 -22°; C6-C7-N9-C10 -165°; C7-N9-C10-C11 76°; N9-C10-C11-C12 57°; C10-C11-C12-C13 -79° | 0.24 |
| 3 | S5-C6-C7-O8 10°; C6-C7-N9-C10 172°; C7-N9-C10-C11 -79°; N9-C10-C11-C12 -49°; C10-C11-C12-C13 -54°; hydrogen bond N9-H···N14 2.27 Å | 1.05 |
| 4 | S5-C6-C7-O8 179°; C6-C7-N9-C10 -175°; C7-N9-C10-C11 88°; N9-C10-C11-C12 48°; C10-C11-C12-C13 53°; hydrogen bond N9-H···N18 2.20 Å | 1.20 |
| 5 | S5-C6-C7-O8 -19°; C6-C7-N9-C10 -164°; C7-N9-C10-C11 106°; N9-C10-C11-C12 -60°; C10-C11-C12-C13 76° | 1.57 |

Cc1nnsc1CC(=O)c1nn[nH]n1

| conformer | shape | relative energy (kcal/mol) |
| --- | --- | --- |
| 1 | S5-C6-C7-C8 -104°; C6-C7-C8-O9 -101°; C7-C8-C10-N11 10° | 0.00 |
| 2 | S5-C6-C7-C8 103°; C6-C7-C8-O9 101°; C7-C8-C10-N11 -9° | 0.00 |
| 3 | S5-C6-C7-C8 -65°; C6-C7-C8-O9 105°; C7-C8-C10-N11 -14° | 0.20 |
| 4 | S5-C6-C7-C8 -110°; C6-C7-C8-O9 -5°; C7-C8-C10-N11 -2° | 0.45 |
| 5 | S5-C6-C7-C8 106°; C6-C7-C8-O9 102°; C7-C8-C10-N11 172° | 0.88 |

Cc1nnsc1OCC/N=C/c1cnccn1

| conformer | shape | relative energy (kcal/mol) |
| --- | --- | --- |
| 1 | S5-C6-O7-C8 31°; C6-O7-C8-C9 71°; O7-C8-C9-N10 62°; C8-C9-N10-C11 -102°; N10-C11-C12-C13 5° | 0.00 |
| 2 | S5-C6-O7-C8 0°; C6-O7-C8-C9 -178°; O7-C8-C9-N10 -176°; C8-C9-N10-C11 -123°; N10-C11-C12-C13 2° | 1.01 |
| 3 | S5-C6-O7-C8 -2°; C6-O7-C8-C9 180°; O7-C8-C9-N10 -178°; C8-C9-N10-C11 -127°; N10-C11-C12-C13 0° | 1.03 |
| 4 | S5-C6-O7-C8 12°; C6-O7-C8-C9 80°; O7-C8-C9-N10 177°; C8-C9-N10-C11 122°; N10-C11-C12-C13 0° | 1.46 |
| 5 | S5-C6-O7-C8 -3°; C6-O7-C8-C9 -177°; O7-C8-C9-N10 68°; C8-C9-N10-C11 124°; N10-C11-C12-C13 -3° | 1.59 |